Bond dissociation enthalpies of SCc1ccco1, computed (gas phase, 298.15 K, ±1.8 kJ/mol)

bond  radicals formed                         bond dissociation enthalpy (kJ/mol)
C-H   SCc1[c]cco1 + [H] (hydrogen atom)       502
C-H   SCc1cc[c]o1 + [H] (hydrogen atom)       502
C-H   SCc1c[c]co1 + [H] (hydrogen atom)       502
C-C   [CH2]S + [c]1ccco1                      440
S-H   [S]Cc1ccco1 + [H] (hydrogen atom)       367
C-H   S[CH]c1ccco1 + [H] (hydrogen atom)      345
C-S   [SH] (sulfanyl radical) + [CH2]c1ccco1  245